## Bond lengths and angles, calculated (isolated molecules, atoms numbered as in the SMILES, hydrogens last)

### F[C@H]1CC[C@H]2OCC[C@@H]2[C@@H]1C(F)(F)F

bond,length (Å)
F1-C2,1.398
C2-C3,1.518
C3-C4,1.531
C4-C5,1.507
C5-O6,1.417
O6-C7,1.438
C7-C8,1.539
C8-C9,1.523
C9-C10,1.527
C10-C11,1.514
C11-F12,1.341
C11-F13,1.340
C11-F14,1.338
C10-C2,1.538
C9-C5,1.521
C2-H15,1.089
C3-H16,1.092
C3-H17,1.089
C4-H18,1.089
C4-H19,1.091
C5-H20,1.097
C7-H21,1.089
C7-H22,1.090
C8-H23,1.088
C8-H24,1.088
C9-H25,1.094
C10-H26,1.092

angle,value (degrees)
F1-C2-C3,108.2
F1-C2-C10,105.7
C3-C2-C10,115.1
C2-C3-C4,113.0
C3-C4-C5,107.8
C4-C5-O6,113.2
C4-C5-C9,111.5
O6-C5-C9,103.1
C5-O6-C7,107.8
O6-C7-C8,107.2
C7-C8-C9,100.7
C8-C9-C10,122.8
C8-C9-C5,100.4
C10-C9-C5,114.1

### FC(F)[C@]12CC[C@H]1CC[C@H]2CCC[C@@H]1CCC[C@H](F)C1

bond,length (Å)
F1-C2,1.365
C2-F3,1.364
C2-C4,1.499
C4-C5,1.553
C5-C6,1.546
C6-C7,1.546
C7-C8,1.527
C8-C9,1.531
C9-C10,1.532
C10-C11,1.523
C11-C12,1.528
C12-C13,1.524
C13-C14,1.526
C14-C15,1.528
C15-C16,1.526
C16-C17,1.526
C17-C18,1.511
C18-F19,1.396
C18-C20,1.511
C7-C4,1.564
C20-C14,1.529
C10-C4,1.535
C2-H21,1.091
C5-H22,1.088
C5-H23,1.088
C6-H24,1.090
C6-H25,1.087
C7-H26,1.087
C8-H27,1.092
C8-H28,1.090
C9-H29,1.094
C9-H30,1.090
C10-H31,1.094
C11-H32,1.095
C11-H33,1.092
C12-H34,1.092
C12-H35,1.094
C13-H36,1.095
C13-H37,1.094
C14-H38,1.098
C15-H39,1.091
C15-H40,1.096
C16-H41,1.094
C16-H42,1.090
C17-H43,1.090
C17-H44,1.093
C18-H45,1.094
C20-H46,1.091
C20-H47,1.094

angle,value (degrees)
F1-C2-F3,106.3
F1-C2-C4,110.6
F3-C2-C4,110.6
C2-C4-C5,113.5
C2-C4-C7,115.7
C2-C4-C10,113.2
C5-C4-C7,89.7
C5-C4-C10,116.1
C7-C4-C10,106.4
C4-C5-C6,90.0
C5-C6-C7,90.6
C6-C7-C8,115.5
C6-C7-C4,89.6
C8-C7-C4,105.4

### FC(F)[C@]12CC[C@H]1CC[C@H]2CCC[C@@H]1CCC[C@@H](F)C1

bond,length (Å)
F1-C2,1.365
C2-F3,1.362
C2-C4,1.499
C4-C5,1.553
C5-C6,1.546
C6-C7,1.546
C7-C8,1.527
C8-C9,1.531
C9-C10,1.532
C10-C11,1.523
C11-C12,1.529
C12-C13,1.528
C13-C14,1.527
C14-C15,1.527
C15-C16,1.525
C16-C17,1.524
C17-C18,1.514
C18-F19,1.401
C18-C20,1.515
C7-C4,1.564
C20-C14,1.528
C10-C4,1.535
C2-H21,1.091
C5-H22,1.088
C5-H23,1.088
C6-H24,1.087
C6-H25,1.090
C7-H26,1.087
C8-H27,1.090
C8-H28,1.092
C9-H29,1.089
C9-H30,1.095
C10-H31,1.095
C11-H32,1.094
C11-H33,1.092
C12-H34,1.092
C12-H35,1.092
C13-H36,1.095
C13-H37,1.094
C14-H38,1.095
C15-H39,1.097
C15-H40,1.091
C16-H41,1.090
C16-H42,1.092
C17-H43,1.090
C17-H44,1.094
C18-H45,1.091
C20-H46,1.092
C20-H47,1.095

angle,value (degrees)
F1-C2-F3,106.3
F1-C2-C4,110.5
F3-C2-C4,110.5
C2-C4-C5,113.8
C2-C4-C7,115.7
C2-C4-C10,113.0
C5-C4-C7,89.7
C5-C4-C10,116.1
C7-C4-C10,106.4
C4-C5-C6,90.0
C5-C6-C7,90.6
C6-C7-C8,115.5
C6-C7-C4,89.6
C8-C7-C4,105.4